Computed reaction enthalpies from bond strengths (isolated molecules, 298.15 K, bond dissociation enthalpies in kJ/mol, ±2 kJ/mol)

CSC1CN(CN)CCO1 + O → CSC1CN(O)CCO1 + CN
Broken: N-C in CSC1CN(CN)CCO1 321.9, O-H in O 496.4
Formed: N-O in CSC1CN(O)CCO1 263.1, C-H in CN 387.8
ΔH = 818.3 - 650.9 = 167.4 kJ/mol